Vibrations (computed, gas phase, harmonic)

Nc1nnon1, CH2N4O

Vibrational wavenumbers, cm⁻¹: 286, 338, 401, 561, 642, 741, 764, 792, 925, 1036, 1068, 1150, 1369, 1492, 1622, 1682, 3594, 3706
Zero-point energy: 31.7 kcal/mol
Entropy at 298.15 K (vibrations below 60 cm^-1 counted as 60): 294.7 J/(mol K)
Rotational constants (GHz): 10.029, 3.940, 2.835

COC1=CCC[C@H]1CC(C)=O, C9H14O2

Vibrational wavenumbers, cm⁻¹: 25, 65, 91, 92, 111, 158, 201, 217, 280, 294, 314, 403, 466, 489, 553, 604, 655, 672, 787, 807, 846, 856, 891, 946, 961, 979, 1011, 1039, 1075, 1101, 1137, 1173, 1186, 1189, 1207, 1231, 1246, 1276, 1285, 1319, 1329, 1357, 1372, 1396, 1416, 1456, 1475, 1478, 1486, 1495, 1499, 1514, 1516, 1694, 1772, 3021, 3022, 3023, 3030, 3041, 3044, 3066, 3076, 3090, 3114, 3131, 3158, 3163, 3220
Zero-point energy: 135.4 kcal/mol
Entropy at 298.15 K (vibrations below 60 cm^-1 counted as 60): 452.3 J/(mol K)
Rotational constants (GHz): 1.790, 0.674, 0.523

O=C(O)c1ccc2ccc(F)nc2c1, C10H6FNO2

Vibrational wavenumbers, cm⁻¹: 51, 87, 130, 151, 236, 303, 314, 328, 412, 461, 464, 481, 528, 552, 606, 618, 637, 681, 702, 774, 786, 792, 794, 828, 869, 940, 968, 988, 999, 1002, 1098, 1132, 1156, 1200, 1228, 1267, 1286, 1324, 1379, 1403, 1420, 1471, 1492, 1553, 1626, 1658, 1672, 1798, 3186, 3192, 3220, 3229, 3230, 3780
Zero-point energy: 89.3 kcal/mol
Entropy at 298.15 K (vibrations below 60 cm^-1 counted as 60): 423.8 J/(mol K)
Rotational constants (GHz): 1.772, 0.391, 0.320